Vibrations, calculated (gas phase, harmonic)

C=C/C=N\Cc1ccccc1, C10H11N:

Frequencies (harmonic, cm-1): 17, 25, 98, 118, 189, 222, 320, 378, 410, 415, 466, 559, 627, 658, 685, 708, 742, 844, 862, 907, 930, 938, 962, 991, 1000, 1008, 1010, 1019, 1032, 1051, 1101, 1171, 1187, 1196, 1230, 1260, 1318, 1322, 1349, 1383, 1389, 1459, 1466, 1488, 1533, 1633, 1648, 1656, 1694, 2997, 3041, 3098, 3147, 3163, 3181, 3191, 3193, 3204, 3215, 3245
Zero-point energy: 114.9 kcal/mol
Entropy at 298.15 K (vibrations below 60 cm^-1 counted as 60): 418.2 J/(mol K)
Rotational constants (GHz): 4.169, 0.455, 0.413

C=C/C=N/F, C3H4FN:

Frequencies (harmonic, cm-1): 163, 215, 290, 484, 534, 672, 929, 951, 968, 974, 1025, 1206, 1301, 1323, 1460, 1625, 1688, 3156, 3158, 3199, 3256
Zero-point energy: 40.9 kcal/mol
Entropy at 298.15 K (vibrations below 60 cm^-1 counted as 60): 301.7 J/(mol K)
Rotational constants (GHz): 33.206, 2.345, 2.190

C=C/C=N/OC(F)(F)F, C4H4F3NO:

Frequencies (harmonic, cm-1): 53, 98, 113, 171, 248, 294, 356, 448, 459, 528, 624, 641, 674, 711, 898, 952, 960, 975, 1017, 1026, 1206, 1246, 1269, 1292, 1309, 1356, 1464, 1639, 1692, 3140, 3156, 3199, 3254
Zero-point energy: 52.1 kcal/mol
Entropy at 298.15 K (vibrations below 60 cm^-1 counted as 60): 386.5 J/(mol K)
Rotational constants (GHz): 5.037, 0.690, 0.678

C=C/C=N/Oc1ccccc1, C9H9NO:

Frequencies (harmonic, cm-1): 39, 49, 92, 166, 234, 242, 308, 328, 417, 452, 510, 568, 623, 640, 670, 702, 764, 840, 844, 911, 940, 963, 966, 982, 998, 1004, 1019, 1024, 1045, 1099, 1170, 1180, 1207, 1256, 1306, 1320, 1348, 1355, 1460, 1493, 1527, 1626, 1644, 1652, 1685, 3128, 3154, 3184, 3191, 3192, 3204, 3212, 3245, 3252
Zero-point energy: 99.3 kcal/mol
Entropy at 298.15 K (vibrations below 60 cm^-1 counted as 60): 413.2 J/(mol K)
Rotational constants (GHz): 4.633, 0.453, 0.412

C=C/C=N/S, C3H5NS:

Frequencies (harmonic, cm-1): 147, 178, 221, 302, 406, 455, 657, 782, 939, 947, 965, 1023, 1032, 1209, 1305, 1356, 1457, 1616, 1672, 2721, 3048, 3151, 3189, 3250
Zero-point energy: 45.8 kcal/mol
Entropy at 298.15 K (vibrations below 60 cm^-1 counted as 60): 320.4 J/(mol K)
Rotational constants (GHz): 30.374, 1.588, 1.509

C=C/C=N\S, C3H5NS:

Frequencies (harmonic, cm-1): 108, 185, 263, 354, 414, 624, 673, 679, 918, 942, 956, 1010, 1041, 1194, 1324, 1354, 1454, 1617, 1670, 2720, 3122, 3150, 3177, 3249
Zero-point energy: 46.0 kcal/mol
Entropy at 298.15 K (vibrations below 60 cm^-1 counted as 60): 320.4 J/(mol K)
Rotational constants (GHz): 13.251, 2.115, 1.824